## Calculated bond lengths and angles (isolated molecules, atoms numbered as in the SMILES, hydrogens last)

### CC/C=C/[C@@H]1C[C@@H]1OC(C)=O

bond	length (Å)
C1-C2	1.527
C2-C3	1.496
C3=C4	1.334
C4-C5	1.473
C5-C6	1.520
C6-C7	1.483
C7-O8	1.411
O8-C9	1.354
C9-C10	1.498
C9=O11	1.201
C7-C5	1.503

angle	value (degrees)
C1-C2-C3	111.9
C2-C3-C4	124.4
C3-C4-C5	124.2
C4-C5-C6	119.1
C4-C5-C7	119.4
C6-C5-C7	58.7
C5-C6-C7	60.1
C6-C7-O8	115.2
C6-C7-C5	61.2
O8-C7-C5	117.6
C7-O8-C9	114.4
O8-C9-C10	110.6
O8-C9-O11	123.4
C10-C9-O11	125.9

### CC/C=C\[C@@H]1C[C@@H]1OC(C)=O

bond	length (Å)
C1-C2	1.527
C2-C3	1.496
C3=C4	1.337
C4-C5	1.484
C5-C6	1.514
C6-C7	1.484
C7-O8	1.410
O8-C9	1.354
C9-C10	1.498
C9=O11	1.202
C7-C5	1.504

angle	value (degrees)
C1-C2-C3	111.9
C2-C3-C4	126.2
C3-C4-C5	124.6
C4-C5-C6	119.0
C4-C5-C7	118.7
C6-C5-C7	58.9
C5-C6-C7	60.2
C6-C7-O8	115.3
C6-C7-C5	60.8
O8-C7-C5	116.8
C7-O8-C9	114.1
O8-C9-C10	110.7
O8-C9-O11	123.4
C10-C9-O11	125.9

### O=[N+]([O-])/C=C/[C@@H]1C[C@@H]1c1ccc([N+](=O)[O-])cc1

bond	length (Å)
O1=N2	1.222
N2-O3	1.225
N2-C4	1.453
C4=C5	1.330
C5-C6	1.463
C6-C7	1.514
C7-C8	1.491
C8-C9	1.490
C9:C10	1.393
C10:C11	1.390
C11:C12	1.384
C12-N13	1.469
N13=O14	1.222
N13-O15	1.222
C12:C16	1.387
C16:C17	1.386
C8-C6	1.525
C17:C9	1.398

angle	value (degrees)
O1-N2-O3	125.1
O1-N2-C4	119.2
O3-N2-C4	115.7
N2-C4-C5	120.4
C4-C5-C6	123.4
C5-C6-C7	118.3
C5-C6-C8	118.7
C7-C6-C8	58.8
C6-C7-C8	61.0
C7-C8-C9	121.8
C7-C8-C6	60.3
C9-C8-C6	120.3
C8-C9-C10	121.6
C8-C9-C17	119.4

### O=[N+]([O-])/C=C\[C@@H]1C[C@@H]1c1ccc([N+](=O)[O-])cc1

bond	length (Å)
O1=N2	1.225
N2-O3	1.225
N2-C4	1.450
C4=C5	1.336
C5-C6	1.462
C6-C7	1.517
C7-C8	1.488
C8-C9	1.489
C9:C10	1.394
C10:C11	1.390
C11:C12	1.384
C12-N13	1.468
N13=O14	1.222
N13-O15	1.222
C12:C16	1.388
C16:C17	1.386
C8-C6	1.528
C17:C9	1.398

angle	value (degrees)
O1-N2-O3	124.6
O1-N2-C4	115.5
O3-N2-C4	119.9
N2-C4-C5	125.5
C4-C5-C6	130.8
C5-C6-C7	117.1
C5-C6-C8	117.8
C7-C6-C8	58.5
C6-C7-C8	61.1
C7-C8-C9	121.9
C7-C8-C6	60.4
C9-C8-C6	120.8
C8-C9-C10	121.7
C8-C9-C17	119.3

### O=[N+]([O-])/C=C\[C@@H]1C[C@H]1c1ccc([N+](=O)[O-])cc1

bond	length (Å)
O1=N2	1.225
N2-O3	1.225
N2-C4	1.449
C4=C5	1.335
C5-C6	1.462
C6-C7	1.508
C7-C8	1.496
C8-C9	1.481
C9:C10	1.398
C10:C11	1.386
C11:C12	1.387
C12-N13	1.466
N13=O14	1.222
N13-O15	1.222
C12:C16	1.385
C16:C17	1.388
C8-C6	1.528
C17:C9	1.396

angle	value (degrees)
O1-N2-O3	124.7
O1-N2-C4	119.9
O3-N2-C4	115.4
N2-C4-C5	125.3
C4-C5-C6	131.0
C5-C6-C7	117.6
C5-C6-C8	116.6
C7-C6-C8	59.0
C6-C7-C8	61.2
C7-C8-C9	121.6
C7-C8-C6	59.8
C9-C8-C6	119.4
C8-C9-C10	122.0
C8-C9-C17	119.2